Bond strengths (computed, isolated molecules, 298.15 K, some bonds left out, ±0.03 eV)

COC(=O)c1cccc(NCC(=O)O)c1

bond,radicals formed,bond dissociation enthalpy (eV)
C-H,COC(=O)c1[c]ccc(NCC(=O)O)c1 + hydrogen atom ([H]),4.976
C-H,COC(=O)c1[c]c(NCC(=O)O)ccc1 + hydrogen atom ([H]),4.944
C-H,COC(=O)c1cc[c]c(NCC(=O)O)c1 + hydrogen atom ([H]),4.912
C-H,COC(=O)c1c[c]cc(NCC(=O)O)c1 + hydrogen atom ([H]),4.890
C-O,COC(=O)c1cccc(NC[C]=O)c1 + hydroxyl radical ([OH]),4.804
C-C,CO[C]=O + O=C(O)CNc1c[c]ccc1,4.684
C-N,COC(=O)c1c[c]ccc1 + [NH]CC(=O)O,4.404
C-O,methoxy radical (C[O]) + O=[C]c1cccc(NCC(=O)O)c1,4.352
C-H,[CH2]OC(=O)c1cccc(NCC(=O)O)c1 + hydrogen atom ([H]),4.294
N-H,COC(=O)c1cccc([N]CC(=O)O)c1 + hydrogen atom ([H]),3.872
C-O,methyl radical ([CH3]) + [O]C(=O)c1cccc(NCC(=O)O)c1,3.786
C-C,[CH2]Nc1cccc(C(=O)OC)c1 + O=[C]O,3.638
C-H,COC(=O)c1cccc(N[CH]C(=O)O)c1 + hydrogen atom ([H]),3.427
C-N,COC(=O)c1cccc([NH])c1 + [CH2]C(=O)O,3.050

Cc1cccc(N(C)c2nc(C(F)(F)F)cs2)c1F

bond,radicals formed,bond dissociation enthalpy (eV)
C-F,Cc1[c]c(N(C)c2nc(C(F)(F)F)cs2)ccc1 + fluorine atom ([F]),5.293
C-H,Cc1cccc(N(C)c2nc(C(F)(F)F)[c]s2)c1F + hydrogen atom ([H]),5.194
C-H,Cc1c[c]cc(N(C)c2nc(C(F)(F)F)cs2)c1F + hydrogen atom ([H]),4.925
C-H,Cc1cc[c]c(N(C)c2nc(C(F)(F)F)cs2)c1F + hydrogen atom ([H]),4.924
C-H,Cc1[c]ccc(N(C)c2nc(C(F)(F)F)cs2)c1F + hydrogen atom ([H]),4.913
C-C,Cc1cccc(N(C)c2n[c]cs2)c1F + F[C](F)F,4.848
C-C,methyl radical ([CH3]) + CN(c1nc(C(F)(F)F)cs1)c1ccc[c]c1F,4.619
C-H,[CH2]N(c1nc(C(F)(F)F)cs1)c1cccc(C)c1F + hydrogen atom ([H]),4.067
C-N,C[N]c1cccc(C)c1F + FC(F)(F)c1cs[c]n1,4.011
C-H,[CH2]c1cccc(N(C)c2nc(C(F)(F)F)cs2)c1F + hydrogen atom ([H]),3.925
C-N,Cc1ccc[c]c1F + C[N]c1nc(C(F)(F)F)cs1,3.797
C-N,Cc1cccc([N]c2nc(C(F)(F)F)cs2)c1F + methyl radical ([CH3]),2.943

CP(C)C1CC2c3nc[nH]c3NC2S1

bond,radicals formed,bond dissociation enthalpy (eV)
C-H,CP(C)C1CC2c3n[c][nH]c3NC2S1 + hydrogen atom ([H]),5.057
C-H,[CH2]P(C)C1CC2c3nc[nH]c3NC2S1 + hydrogen atom ([H]),4.237
C-H,CP(C)C1[CH]C2c3nc[nH]c3NC2S1 + hydrogen atom ([H]),4.219
C-H,CP(C)C1CC2[C](Nc3[nH]cnc32)S1 + hydrogen atom ([H]),4.067
C-H,CP(C)C1C[C]2c3nc[nH]c3NC2S1 + hydrogen atom ([H]),3.916
C-H,CP(C)[C]1CC2c3nc[nH]c3NC2S1 + hydrogen atom ([H]),3.902
N-H,CP(C)C1CC2C3=C([N]C=N3)NC2S1 + hydrogen atom ([H]),3.283
N-H,CP(C)C1CC2c3nc[nH]c3[N]C2S1 + hydrogen atom ([H]),3.265
C-P,methyl radical ([CH3]) + C[P]C1CC2c3nc[nH]c3NC2S1,3.212
C-P,C[P]C + [CH]1CC2c3nc[nH]c3NC2S1,2.932

COc1cc(C)cc(S(N)(=O)=O)c1

bond,radicals formed,bond dissociation enthalpy (eV)
C-H,COc1cc(C)[c]c(S(N)(=O)=O)c1 + hydrogen atom ([H]),4.996
C-H,COc1[c]c(S(N)(=O)=O)cc(C)c1 + hydrogen atom ([H]),4.976
C-H,COc1[c]c(C)cc(S(N)(=O)=O)c1 + hydrogen atom ([H]),4.915
N-H,COc1cc(C)cc(S([NH])(=O)=O)c1 + hydrogen atom ([H]),4.580
C-C,COc1c[c]cc(S(N)(=O)=O)c1 + methyl radical ([CH3]),4.509
C-O,methoxy radical (C[O]) + Cc1c[c]cc(S(N)(=O)=O)c1,4.451
C-H,[CH2]Oc1cc(C)cc(S(N)(=O)=O)c1 + hydrogen atom ([H]),4.256
C-H,[CH2]c1cc(OC)cc(S(N)(=O)=O)c1 + hydrogen atom ([H]),3.920
C-S,COc1c[c]cc(C)c1 + N[S](=O)=O,3.685
N-S,COc1cc(C)cc([S](=O)=O)c1 + amino radical ([NH2]),3.295
C-O,methyl radical ([CH3]) + Cc1cc([O])cc(S(N)(=O)=O)c1,2.901